**Computed conformers (isolated molecules, atoms numbered as in the SMILES, hydrogens last, from a machine-learned potential, ±0.4 kJ/mol)**

CN(C)[C@@]1(O)C[C@@](C)(CO)[C@@](Cl)(O[C@](C)(Br)CCC(F)(F)F)S1:

{"conformer": "1", "shape": "C1-N2-C4-O5 45°; N2-C4-O5-H30 -173°; C6-C7-C9-O10 53°; C7-C9-O10-H38 61°; C7-C11-O13-C14 163°", "energy_above_the_lowest_kj_per_mol": 0.00}
{"conformer": "2", "shape": "C1-N2-C4-O5 175°; N2-C4-O5-H30 -165°; C6-C7-C9-O10 176°; C7-C9-O10-H38 -74°; C7-C11-O13-C14 -168°", "energy_above_the_lowest_kj_per_mol": 5.20}
{"conformer": "3", "shape": "C1-N2-C4-O5 -61°; N2-C4-O5-H30 -48°; C6-C7-C9-O10 -180°; C7-C9-O10-H38 -47°; C7-C11-O13-C14 -178°", "energy_above_the_lowest_kj_per_mol": 8.78}
{"conformer": "4", "shape": "C1-N2-C4-O5 60°; N2-C4-O5-H30 -73°; C6-C7-C9-O10 38°; C7-C9-O10-H38 68°; C7-C11-O13-C14 160°; hydrogen bond O10-H···O13 2.09 Å", "energy_above_the_lowest_kj_per_mol": 8.81}
{"conformer": "5", "shape": "C1-N2-C4-O5 177°; N2-C4-O5-H30 -51°; C6-C7-C9-O10 38°; C7-C9-O10-H38 66°; C7-C11-O13-C14 -159°; hydrogen bond O10-H···O13 2.09 Å", "energy_above_the_lowest_kj_per_mol": 15.00}

CN(C)[C@@]1(O)C[C@@](C)(CO)[C@](Cl)(O[C@@](C)(Br)CCC(F)(F)F)S1:

{"conformer": "1", "shape": "C1-N2-C4-O5 63°; N2-C4-O5-H30 -63°; C6-C7-C9-O10 -55°; C7-C9-O10-H38 173°; C7-C11-O13-C14 169°", "energy_above_the_lowest_kj_per_mol": 0.00}
{"conformer": "2", "shape": "C1-N2-C4-O5 62°; N2-C4-O5-H30 -75°; C6-C7-C9-O10 176°; C7-C9-O10-H38 -69°; C7-C11-O13-C14 171°", "energy_above_the_lowest_kj_per_mol": 1.13}
{"conformer": "3", "shape": "C1-N2-C4-O5 -174°; N2-C4-O5-H30 -161°; C6-C7-C9-O10 -50°; C7-C9-O10-H38 -81°; C7-C11-O13-C14 -168°", "energy_above_the_lowest_kj_per_mol": 3.94}
{"conformer": "4", "shape": "C1-N2-C4-O5 176°; N2-C4-O5-H30 -49°; C6-C7-C9-O10 -67°; C7-C9-O10-H38 -72°; C7-C11-O13-C14 -150°", "energy_above_the_lowest_kj_per_mol": 5.56}
{"conformer": "5", "shape": "C1-N2-C4-O5 -178°; N2-C4-O5-H30 50°; C6-C7-C9-O10 52°; C7-C9-O10-H38 54°; C7-C11-O13-C14 169°", "energy_above_the_lowest_kj_per_mol": 7.56}

CN(C)[C@@]1(O)C[C@](C)(CO)[C@@](Cl)(O[C@@](C)(Br)CCC(F)(F)F)S1:

{"conformer": "1", "shape": "C1-N2-C4-O5 -66°; N2-C4-O5-H30 -179°; C6-C7-C9-O10 -59°; C7-C9-O10-H38 -62°; C7-C11-O13-C14 -177°; hydrogen bond O5-H···O10 1.83 Å", "energy_above_the_lowest_kj_per_mol": 0.00}
{"conformer": "2", "shape": "C1-N2-C4-O5 170°; N2-C4-O5-H30 -49°; C6-C7-C9-O10 45°; C7-C9-O10-H38 -85°; C7-C11-O13-C14 166°; hydrogen bond O10-H···O5 2.10 Å", "energy_above_the_lowest_kj_per_mol": 1.64}
{"conformer": "3", "shape": "C1-N2-C4-O5 52°; N2-C4-O5-H30 -101°; C6-C7-C9-O10 44°; C7-C9-O10-H38 -78°; C7-C11-O13-C14 -174°; hydrogen bond O10-H···O5 2.13 Å", "energy_above_the_lowest_kj_per_mol": 3.09}
{"conformer": "4", "shape": "C1-N2-C4-O5 -64°; N2-C4-O5-H30 -77°; C6-C7-C9-O10 45°; C7-C9-O10-H38 -81°; C7-C11-O13-C14 -177°; hydrogen bond O10-H···O5 2.10 Å", "energy_above_the_lowest_kj_per_mol": 7.43}
{"conformer": "5", "shape": "C1-N2-C4-O5 -69°; N2-C4-O5-H30 60°; C6-C7-C9-O10 158°; C7-C9-O10-H38 73°; C7-C11-O13-C14 154°", "energy_above_the_lowest_kj_per_mol": 11.49}

CN(C)[C@@]1(O)C[C@@H]2c3nncnc3C[C@@H]2[C@@H]1C(F)(F)S(C)(=O)=O:

{"conformer": "1", "shape": "C1-N2-C4-O5 175°; N2-C4-O5-H30 -52°; C15-C16-C17-F18 170°; C16-C17-S20-C21 170°", "energy_above_the_lowest_kj_per_mol": 0.00}
{"conformer": "2", "shape": "C1-N2-C4-O5 -57°; N2-C4-O5-H30 -47°; C15-C16-C17-F18 65°; C16-C17-S20-C21 -169°; hydrogen bond O5-H···O22 2.02 Å", "energy_above_the_lowest_kj_per_mol": 5.40}
{"conformer": "3", "shape": "C1-N2-C4-O5 -173°; N2-C4-O5-H30 47°; C15-C16-C17-F18 -57°; C16-C17-S20-C21 171°", "energy_above_the_lowest_kj_per_mol": 10.22}
{"conformer": "4", "shape": "C1-N2-C4-O5 -44°; N2-C4-O5-H30 -54°; C15-C16-C17-F18 59°; C16-C17-S20-C21 -49°; hydrogen bond O5-H···O23 1.86 Å", "energy_above_the_lowest_kj_per_mol": 15.33}

CN(C)[C@@]1(O)C[C@@H]2c3nncnc3C[C@@H]2[C@H]1C(F)(F)S(C)(=O)=O:

{"conformer": "1", "shape": "C1-N2-C4-O5 48°; N2-C4-O5-H30 75°; C15-C16-C17-F18 -179°; C16-C17-S20-C21 -163°", "energy_above_the_lowest_kj_per_mol": 0.00}
{"conformer": "2", "shape": "C1-N2-C4-O5 44°; N2-C4-O5-H30 75°; C15-C16-C17-F18 -55°; C16-C17-S20-C21 -170°", "energy_above_the_lowest_kj_per_mol": 3.64}
{"conformer": "3", "shape": "C1-N2-C4-O5 56°; N2-C4-O5-H30 -60°; C15-C16-C17-F18 175°; C16-C17-S20-C21 -169°", "energy_above_the_lowest_kj_per_mol": 3.80}
{"conformer": "4", "shape": "C1-N2-C4-O5 46°; N2-C4-O5-H30 80°; C15-C16-C17-F18 -172°; C16-C17-S20-C21 91°", "energy_above_the_lowest_kj_per_mol": 8.73}
{"conformer": "5", "shape": "C1-N2-C4-O5 36°; N2-C4-O5-H30 71°; C15-C16-C17-F18 -66°; C16-C17-S20-C21 155°", "energy_above_the_lowest_kj_per_mol": 9.34}

CN(C)[C@@]1(O)C[C@@H]2c3nncnc3C[C@H]2[C@@H]1C(F)(F)S(C)(=O)=O:

{"conformer": "1", "shape": "C1-N2-C4-O5 59°; N2-C4-O5-H30 -67°; C15-C16-C17-F18 51°; C16-C17-S20-C21 -176°; hydrogen bond O5-H···O23 1.90 Å", "energy_above_the_lowest_kj_per_mol": 0.00}
{"conformer": "2", "shape": "C1-N2-C4-O5 -64°; N2-C4-O5-H30 -43°; C15-C16-C17-F18 -149°; C16-C17-S20-C21 177°", "energy_above_the_lowest_kj_per_mol": 1.29}
{"conformer": "3", "shape": "C1-N2-C4-O5 -169°; N2-C4-O5-H30 -53°; C15-C16-C17-F18 -50°; C16-C17-S20-C21 -49°; hydrogen bond O5-H···O22 1.84 Å", "energy_above_the_lowest_kj_per_mol": 4.72}
{"conformer": "4", "shape": "C1-N2-C4-O5 -56°; N2-C4-O5-H30 82°; C15-C16-C17-F18 -40°; C16-C17-S20-C21 170°", "energy_above_the_lowest_kj_per_mol": 8.58}